Effects of one substituent (computed, isolated molecules, 298.15 K, from a machine-learned potential, ±0.5 kcal/mol)

**Bond dissociation enthalpy**

substituent: molecule, product, bond dissociation enthalpy (kcal/mol)
- acetyl: CCc1ccnc(C(C)=O)c1, CCc1[c]cnc(C(C)=O)c1 + [H], 113.4
- formyl: CCc1ccnc(C=O)c1, CCc1[c]cnc(C=O)c1 + [H], 113.5
- benzyl: CCc1ccnc(Cc2ccccc2)c1, CCc1[c]cnc(Cc2ccccc2)c1 + [H], 113.5
- methylsulfonyl: CCc1ccnc(S(C)(=O)=O)c1, CCc1[c]cnc(S(C)(=O)=O)c1 + [H], 113.8
- bromo: CCc1ccnc(Br)c1, CCc1[c]cnc(Br)c1 + [H], 114.0

**Deprotonation enthalpy**

substituent: molecule, product, deprotonation enthalpy (kcal/mol)
- 4-nitrophenyl: O=[N+]([O-])c1ccc(-c2cc(CF)n[nH]2)cc1, O=[N+]([O-])c1ccc(-c2cc(CF)n[n-]2)cc1, 329.1
- 4-chlorophenyl: FCc1cc(-c2ccc(Cl)cc2)[nH]n1, FCc1cc(-c2ccc(Cl)cc2)[n-]n1, 336.7
- aminomethyl: NCc1cc(CF)n[nH]1, NCc1cc(CF)n[n-]1, 346.0
- amino: Nc1cc(CF)n[nH]1, Nc1cc(CF)n[n-]1, 346.8
- H: FCc1cc[nH]n1, FCc1cc[n-]n1, 347.1

substituent: molecule, product, deprotonation enthalpy (kcal/mol)
- formyl: O=CCNCC1CC1, O=C[CH-]NCC1CC1, 360.7
- carboxy: O=C(O)CNCC1CC1, O=C(O)[CH-]NCC1CC1, 366.6
- methylsulfonyl: CS(=O)(=O)CNCC1CC1, CS(=O)(=O)[CH-]NCC1CC1, 368.4
- methoxycarbonyl: COC(=O)CNCC1CC1, COC(=O)[CH-]NCC1CC1, 371.1
- cyano: N#CCNCC1CC1, N#C[CH-]NCC1CC1, 373.9